**Computed reaction thermochemistry (isolated molecules, 298.15 K, machine-learned potential, ±0.7 kcal/mol)**

reaction: ΔH (kcal/mol)
- FC(F)c1nccc(-c2ccncc2)n1 + ClCl ⇌ FC(F)(Cl)c1nccc(-c2ccncc2)n1 + Cl: -27.9
- FCc1ccncn1 + ClCl ⇌ FCc1cc(Cl)ncn1 + Cl: -30.5
- FCc1ncccn1 + O[N+](=O)[O-] ⇌ O=[N+]([O-])c1ccnc(CF)n1 + O: -25.9
- Fc1ccc(-c2ccncn2)cc1 + ClCl ⇌ Fc1ccc(-c2ccnc(Cl)n2)cc1 + Cl: -30.1